## Calculated geometry and vibrations (isolated molecules, Å, at the energy minimum)

### N[C@H]1[C@@H](C(F)F)SC[C@H]1NC(=O)Nc1conn1, C8H11F2N5O2S

Frequencies (harmonic, cm-1): 22, 36, 47, 68, 73, 89, 103, 121, 156, 196, 208, 245, 303, 310, 342, 353, 366, 370, 384, 405, 470, 515, 559, 571, 626, 632, 667, 707, 750, 761, 770, 784, 807, 822, 833, 874, 880, 950, 974, 991, 1049, 1052, 1066, 1079, 1101, 1115, 1123, 1160, 1173, 1189, 1194, 1224, 1249, 1250, 1274, 1292, 1314, 1322, 1354, 1382, 1386, 1402, 1427, 1442, 1504, 1523, 1577, 1662, 1675, 1756, 3065, 3072, 3090, 3099, 3115, 3147, 3336, 3500, 3584, 3594, 3644
Zero-point energy: 135.4 kcal/mol
Entropy at 298.15 K (vibrations below 60 cm^-1 counted as 60): 558.5 J/(mol K)
Rotational constants (GHz): 1.350, 0.127, 0.121

29
N[C@H]1[C@@H](C(F)F)SC[C@H]1NC(=O)Nc1conn1 C8H11F2N5O2S
C 2.5803 0.5051 -1.6607
H 0.0791 -0.4149 -1.5817
C -3.7514 -0.8180 1.5770
C 1.4255 1.0882 -0.8398
C 0.4862 -0.0959 -0.6228
C -4.2751 -1.9622 1.0752
H 2.2049 2.5644 0.3500
S 2.9355 -1.1382 -0.9435
N -5.6459 -1.0905 2.5684
H -0.3537 0.9529 0.9566
C -1.6709 -0.5384 0.3894
H 0.8877 -2.1971 -0.2230
C 3.8227 1.3561 -1.6453
H -2.5014 0.7750 1.7721
F 3.5175 2.6044 -2.1031
O -1.8352 -1.5539 -0.2638
O -5.4587 -2.1527 1.6836
N 1.7863 1.6511 0.4574
N -2.5735 -0.1326 1.3470
H -3.9479 -2.6748 0.3464
H 2.4565 1.0609 0.9361
H 2.2772 0.3938 -2.7025
H 4.2771 1.4555 -0.6614
C 1.3476 -1.2282 -0.0550
H 1.5044 -1.0890 1.0141
F 4.7496 0.8385 -2.4863
H 0.9226 1.8679 -1.4103
N -0.6053 0.2980 0.2316
N -4.6418 -0.3254 2.4943

### N[C@@H]1[C@@H](N[C@@H]2CNc3ccccc3C2)NC[C@@H]2CC[C@H]3SCC[C@]213, C19H28N4S

Frequencies (harmonic, cm-1): 22, 36, 44, 64, 77, 121, 137, 146, 170, 209, 234, 249, 256, 274, 283, 302, 321, 335, 353, 365, 382, 391, 422, 436, 444, 472, 477, 488, 512, 529, 539, 554, 562, 606, 627, 647, 681, 694, 708, 724, 726, 760, 766, 773, 796, 819, 854, 860, 870, 882, 895, 899, 924, 944, 952, 955, 960, 975, 984, 984, 1006, 1029, 1048, 1055, 1056, 1077, 1083, 1087, 1102, 1114, 1117, 1136, 1140, 1146, 1155, 1171, 1173, 1178, 1194, 1202, 1205, 1214, 1226, 1234, 1253, 1268, 1273, 1275, 1282, 1295, 1296, 1306, 1312, 1323, 1332, 1340, 1347, 1349, 1351, 1359, 1361, 1370, 1381, 1388, 1403, 1415, 1424, 1470, 1480, 1485, 1486, 1493, 1497, 1502, 1515, 1517, 1521, 1527, 1542, 1636, 1660, 1669, 2966, 2969, 2998, 3010, 3015, 3023, 3032, 3045, 3051, 3058, 3065, 3068, 3081, 3084, 3092, 3100, 3114, 3118, 3144, 3164, 3166, 3190, 3208, 3473, 3493, 3532, 3554, 3602
Zero-point energy: 288.4 kcal/mol
Entropy at 298.15 K (vibrations below 60 cm^-1 counted as 60): 608.1 J/(mol K)
Rotational constants (GHz): 0.584, 0.102, 0.095

52
N[C@@H]1[C@@H](N[C@@H]2CNc3ccccc3C2)NC[C@@H]2CC[C@H]3SCC[C@]213 C19H28N4S
H -1.5241 -3.2487 0.7557
N 0.8638 -0.8383 -1.2400
S -4.8768 -0.3881 -1.0722
N 0.0425 -1.9115 0.7741
H -3.0524 -1.9184 -1.2493
C 3.1728 -0.1778 -0.8039
H 6.5027 3.8731 0.4327
H -5.1279 1.7020 0.0622
H 3.3071 -0.4410 -1.8589
H 7.3866 1.5606 0.2005
H -2.6954 1.4690 1.1616
C 1.7060 0.1718 -0.5968
C 5.4586 0.7321 -0.2542
H -5.1715 -2.6290 0.5161
H -3.6829 -3.5227 0.2612
H 4.0985 4.3096 0.1205
C -2.5814 -0.5732 0.4219
C 4.0973 0.9607 -0.4468
H 2.0309 3.4807 -0.6528
H -0.7595 -2.0824 -1.1113
N -1.6464 0.4721 -1.6336
H 3.4281 -1.0632 -0.2175
H 0.4553 -1.2151 1.3856
H 1.4268 -1.6522 -1.4483
C 3.6059 2.2661 -0.3103
C -3.5604 -1.4616 -0.3997
C -3.3770 0.6758 0.8493
C -4.2686 1.1369 -0.2928
H -3.4277 -3.0316 2.5952
C 6.3349 1.7619 0.0586
H -0.8681 -2.9285 2.3478
C -1.1502 -2.4540 1.4073
C -0.3030 -1.2929 -0.5041
H -3.7153 1.7265 -1.0170
H -0.8665 0.3307 -2.2655
C -4.0873 -2.5538 0.5563
C -2.2609 -1.4340 1.6650
H -0.8232 0.6013 0.2766
H -4.0065 0.4232 1.7032
C 5.8380 3.0562 0.1891
H -4.2886 -1.5100 2.4481
H 1.5188 0.2432 0.4812
H -2.4534 0.0269 -2.0560
N 2.2406 2.5203 -0.4370
C -3.5757 -2.1651 1.9493
C 1.4568 1.5557 -1.1859
H 5.8320 -0.2799 -0.3539
H 1.7264 1.5235 -2.2505
H -1.9571 -0.7901 2.4961
C -1.3166 -0.1527 -0.3527
C 4.4873 3.3048 0.0090
H 0.4068 1.8308 -1.1129

### N[C@@H]1[C@@H](N[C@@H]2CNc3ccccc3C2)NC[C@H]2CC[C@H]3SCC[C@]213, C19H28N4S

Frequencies (harmonic, cm-1): 24, 32, 44, 74, 88, 101, 141, 151, 164, 170, 193, 220, 233, 260, 279, 287, 300, 326, 334, 361, 382, 402, 421, 440, 450, 463, 485, 513, 528, 539, 543, 553, 580, 590, 624, 638, 687, 702, 706, 725, 740, 759, 763, 766, 780, 828, 848, 855, 873, 881, 889, 895, 917, 941, 949, 951, 957, 976, 983, 984, 999, 1022, 1032, 1056, 1062, 1066, 1080, 1085, 1098, 1104, 1124, 1131, 1135, 1142, 1151, 1161, 1172, 1179, 1188, 1200, 1214, 1225, 1228, 1240, 1248, 1264, 1271, 1279, 1288, 1290, 1297, 1308, 1310, 1319, 1328, 1330, 1342, 1344, 1347, 1361, 1361, 1371, 1382, 1396, 1418, 1423, 1428, 1466, 1484, 1491, 1495, 1497, 1501, 1512, 1512, 1520, 1523, 1529, 1542, 1636, 1660, 1662, 2921, 2962, 2964, 2990, 3004, 3010, 3038, 3052, 3054, 3062, 3068, 3072, 3086, 3091, 3096, 3117, 3120, 3133, 3134, 3162, 3166, 3190, 3207, 3498, 3515, 3529, 3577, 3609
Zero-point energy: 288.1 kcal/mol
Entropy at 298.15 K (vibrations below 60 cm^-1 counted as 60): 613.2 J/(mol K)
Rotational constants (GHz): 0.574, 0.100, 0.094

52
N[C@@H]1[C@@H](N[C@@H]2CNc3ccccc3C2)NC[C@H]2CC[C@H]3SCC[C@]213 C19H28N4S
C -2.2309 2.6648 -2.7072
H 0.5542 1.5450 1.7669
H -3.6383 2.0518 -4.2808
H -1.8122 -1.0804 0.9755
C -2.6225 0.3185 -3.4284
H 3.6337 -3.3822 2.5689
H 2.0879 1.0060 1.0428
C -0.3323 0.3741 -2.7089
C 1.8603 -1.6103 1.5665
N 1.8992 0.7848 3.1533
H 0.5407 -0.5528 -4.4784
C 4.5321 -2.3073 4.1903
C -1.7687 0.3623 -2.1538
C -1.9502 -0.7809 -1.1443
H -2.6015 0.9501 1.0113
H 5.1955 -3.1140 4.4662
H -1.9594 1.9158 -4.7566
C -2.2209 1.6859 -1.5359
C 3.6851 -0.0805 4.5396
C -1.3419 -0.4112 0.2367
H 3.6874 0.8491 5.0950
H -3.4787 -1.7602 -0.2140
H -3.2598 1.5298 -1.2244
N 0.0987 -0.6078 0.2185
S -1.8539 -0.8866 -4.5450
H -1.7353 2.9357 0.1705
H -1.2440 3.1029 -2.8607
C -0.2212 -0.7570 -3.7302
C -2.6446 1.7913 -3.9205
N -3.3723 -1.0509 -0.9285
C 0.7410 -0.5782 1.5306
H -0.1475 1.3211 -3.2151
C 4.5437 -1.1073 4.8966
H 5.2212 -0.9706 5.7277
H -3.6380 -0.0144 -3.2237
C -1.4305 1.9906 -0.2809
H 0.0156 -0.7949 2.3251
H -0.3629 2.0607 -0.5024
N -1.6337 0.9326 0.7155
C 1.3365 0.7930 1.8158
H 1.4388 -2.6186 1.5798
H -2.9220 3.4892 -2.5382
H -3.7801 -1.4381 -1.7697
H 0.0097 -1.7111 -3.2588
H -1.4213 -1.6708 -1.5132
C 2.7872 -1.4304 2.7439
C 3.6536 -2.4528 3.1254
H 2.4323 -1.5149 0.6369
H 0.4067 0.2637 -1.9192
C 2.7990 -0.2289 3.4661
H 2.1690 1.6891 3.5014
H 0.2955 -1.4949 -0.2280